## Enthalpies of homolysis, computed (gas phase, 298.15 K, machine-learned potential, ±0.02 eV)

### CN(C)c1cc([N+](=O)[O-])[nH]n1

bond	radicals formed	enthalpy of homolysis (eV)
C-N	[CH3] (methyl radical) + C[N]c1cc([N+](=O)[O-])[nH]n1	3.174
C-N	C[N]C + O=[N+]([O-])c1c[c]n[nH]1	4.488
C-H	[CH2]N(C)c1cc([N+](=O)[O-])[nH]n1 + [H] (hydrogen atom)	3.986
C-H	CN(C)c1[c]c([N+](=O)[O-])[nH]n1 + [H] (hydrogen atom)	5.279
N-H	CN(C)C1=N[N]C([N+](=O)[O-])=C1 + [H] (hydrogen atom)	3.886
C-N	CN(C)c1c[c][nH]n1 + O=[N+][O-]	3.327

### C#Cc1oc(OC)cc1C(=O)O

bond	radicals formed	enthalpy of homolysis (eV)
C-C	[C]#C + COc1cc(C(=O)O)[c]o1	6.382
C-O	C#Cc1o[c]cc1C(=O)O + C[O] (methoxy radical)	4.792
C-O	C#Cc1oc([O])cc1C(=O)O + [CH3] (methyl radical)	2.037
C-C	C#Cc1[c]cc(OC)o1 + O=[C]O	4.903
C-O	C#Cc1oc(OC)cc1[C]=O + [OH] (hydroxyl radical)	4.713
C-H	[C]#Cc1oc(OC)cc1C(=O)O + [H] (hydrogen atom)	5.236
C-H	C#Cc1oc(O[CH2])cc1C(=O)O + [H] (hydrogen atom)	4.325
C-H	C#Cc1oc(OC)[c]c1C(=O)O + [H] (hydrogen atom)	5.315
O-H	C#Cc1oc(OC)cc1C([O])=O + [H] (hydrogen atom)	4.759

### CN=NCC#N

bond	radicals formed	enthalpy of homolysis (eV)
C-N	[CH3] (methyl radical) + [N]=NCC#N	2.425
C-N	CN=[N] + [CH2]C#N	1.873
C-C	[CH2]N=NC + [C]#N	4.540
C-H	[CH2]N=NCC#N + [H] (hydrogen atom)	3.847
C-H	CN=N[CH]C#N + [H] (hydrogen atom)	3.663

### NC(=O)C[SiH2]c1ccc(Cl)cc1

bond	radicals formed	enthalpy of homolysis (eV)
C-N	[NH2] (amino radical) + O=[C]C[SiH2]c1ccc(Cl)cc1	4.300
C-C	N[C]=O + [CH2][SiH2]c1ccc(Cl)cc1	3.798
C-Si	[CH2]C(N)=O + [SiH2]c1ccc(Cl)cc1	3.701
C-Si	NC(=O)C[SiH2] + Clc1cc[c]cc1	4.448
C-Cl	NC(=O)C[SiH2]c1cc[c]cc1 + [Cl] (chlorine atom)	4.201
N-H	[NH]C(=O)C[SiH2]c1ccc(Cl)cc1 + [H] (hydrogen atom)	4.875
C-H	NC(=O)[CH][SiH2]c1ccc(Cl)cc1 + [H] (hydrogen atom)	4.158
Si-H	NC(=O)C[SiH]c1ccc(Cl)cc1 + [H] (hydrogen atom)	3.974
C-H	NC(=O)C[SiH2]c1[c]cc(Cl)cc1 + [H] (hydrogen atom)	4.831
C-H	NC(=O)C[SiH2]c1c[c]c(Cl)cc1 + [H] (hydrogen atom)	4.949

### CN(CCl)N=O

bond	radicals formed	enthalpy of homolysis (eV)
C-N	[CH3] (methyl radical) + O=N[N]CCl	3.091
C-N	C[N]N=O + [CH2]Cl	2.922
C-Cl	[CH2]N(C)N=O + [Cl] (chlorine atom)	3.176
N-N	C[N]CCl + [N]=O	1.961
C-H	[CH2]N(CCl)N=O + [H] (hydrogen atom)	4.005
C-H	CN([CH]Cl)N=O + [H] (hydrogen atom)	3.971

### CSC1CC(OC(C)=O)C(=O)O1

bond	radicals formed	enthalpy of homolysis (eV)
C-S	[CH3] (methyl radical) + CC(=O)OC1CC([S])OC1=O	3.306
C-S	C[S] + CC(=O)OC1C[CH]OC1=O	3.148
C-O	CSC1C[CH]C(=O)O1 + CC([O])=O	3.503
C-O	CSC1CC([O])C(=O)O1 + C[C]=O (acetyl radical)	4.345
C-C	CSC1CC(O[C]=O)C(=O)O1 + [CH3] (methyl radical)	4.144
C-H	[CH2]SC1CC(OC(C)=O)C(=O)O1 + [H] (hydrogen atom)	4.145
C-H	CS[C]1CC(OC(C)=O)C(=O)O1 + [H] (hydrogen atom)	4.060
C-H	CSC1[CH]C(OC(C)=O)C(=O)O1 + [H] (hydrogen atom)	4.299
C-H	CSC1C[C](OC(C)=O)C(=O)O1 + [H] (hydrogen atom)	4.017
C-H	[CH2]C(=O)OC1CC(SC)OC1=O + [H] (hydrogen atom)	4.275